Electron affinities of radicals, computed (isolated molecules, 298.15 K, ±2 kJ/mol)

| radical | anion | electron affinity (kJ/mol) |
| --- | --- | --- |
| COCNC(=O)[C](C)CN | COCNC(=O)[C-](C)CN | 140.6 |
| COCNC(=O)[C](CCN)c1ccccc1 | COCNC(=O)[C-](CCN)c1ccccc1 | 181.8 |
| CS(=O)(=O)C(CF)C(=O)N[CH]C(N)=O | CS(=O)(=O)C(CF)C(=O)N[CH-]C(N)=O | 209.0 |
| [CH2]C(=O)C(CF)C(=O)NCOC | [CH2-]C(=O)C(CF)C(=O)NCOC | 259.2 |
| [CH2]S(=O)(=O)C(CC1CC1)C(=O)NCCN | [CH2-]S(=O)(=O)C(CC1CC1)C(=O)NCCN | 260.7 |
| CS(=O)(=O)[C](CC1CC1)C(=O)NCCN | CS(=O)(=O)[C-](CC1CC1)C(=O)NCCN | 277.3 |
| CS(=O)(=O)C(CF)C(=O)NC[O] | CS(=O)(=O)C(CF)C(=O)NC[O-] | 284.2 |
| [CH2]S(=O)(=O)C(CF)C(=O)NCO | [CH2-]S(=O)(=O)C(CF)C(=O)NCO | 289.8 |
| COC[N]C(=O)C(C)CN | COC[N-]C(=O)C(C)CN | 291.7 |
| COC[N]C(=O)C(CCN)c1ccccc1 | COC[N-]C(=O)C(CCN)c1ccccc1 | 299.6 |
| COCNC(=O)[C](CF)C(C)=O | COCNC(=O)[C-](CF)C(C)=O | 309.4 |
| [CH2]S(=O)(=O)C(CF)C(=O)NCC(N)=O | [CH2-]S(=O)(=O)C(CF)C(=O)NCC(N)=O | 314.9 |
| CS(=O)(=O)C(CC1CC1)C(=O)[N]CCN | CS(=O)(=O)C(CC1CC1)C(=O)[N-]CCN | 332.7 |
| COC[N]C(=O)C(CF)C(C)=O | COC[N-]C(=O)C(CF)C(C)=O | 334.7 |
| CS(=O)(=O)[C](CF)C(=O)NCO | CS(=O)(=O)[C-](CF)C(=O)NCO | 344.0 |
| CS(=O)(=O)C(CF)C(=O)NCC([NH])=O | CS(=O)(=O)C(CF)C(=O)NCC([NH-])=O | 350.6 |
| CS(=O)(=O)[C](CF)C(=O)NCC(N)=O | CS(=O)(=O)[C-](CF)C(=O)NCC(N)=O | 357.2 |
| CS(=O)(=O)C(CF)C(=O)[N]CO | CS(=O)(=O)C(CF)C(=O)[N-]CO | 375.1 |
| CS(=O)(=O)C(CF)C(=O)[N]CC(N)=O | CS(=O)(=O)C(CF)C(=O)[N-]CC(N)=O | 381.2 |